Bond dissociation enthalpies, calculated (isolated molecules, 298.15 K, from a machine-learned potential, ±0.5 kcal/mol)

O=S(=O)(CS)NCCO

| bond | radicals formed | bond dissociation enthalpy (kcal/mol) |
| --- | --- | --- |
| C-S | O=[S](=O)NCCO + [CH2]S | 67.5 |
| C-S | [CH2]S(=O)(=O)NCCO + sulfanyl radical, [SH] | 76.5 |
| N-S | O=[S](=O)CS + [NH]CCO | 75.6 |
| C-N | [NH]S(=O)(=O)CS + [CH2]CO | 92.0 |
| C-C | [CH2]NS(=O)(=O)CS + [CH2]O | 83.3 |
| C-O | [CH2]CNS(=O)(=O)CS + hydroxyl radical, [OH] | 96.5 |
| C-H | O=S(=O)([CH]S)NCCO + hydrogen atom, [H] | 93.6 |
| S-H | O=S(=O)(C[S])NCCO + hydrogen atom, [H] | 88.6 |
| N-H | O=S(=O)(CS)[N]CCO + hydrogen atom, [H] | 103.3 |
| C-H | O=S(=O)(CS)N[CH]CO + hydrogen atom, [H] | 95.3 |
| C-H | O=S(=O)(CS)NC[CH]O + hydrogen atom, [H] | 93.1 |
| O-H | [O]CCNS(=O)(=O)CS + hydrogen atom, [H] | 106.0 |

acetoxycyclopropane, CC(=O)OC1CC1

| bond | radicals formed | bond dissociation enthalpy (kcal/mol) |
| --- | --- | --- |
| C-C | methyl radical, [CH3] + O=[C]OC1CC1 | 93.9 |
| C-O | acetyl radical, C[C]=O + [O]C1CC1 | 86.1 |
| C-O | CC([O])=O + [CH]1CC1 | 96.0 |
| C-H | [CH2]C(=O)OC1CC1 + hydrogen atom, [H] | 98.4 |
| C-H | CC(=O)O[C]1CC1 + hydrogen atom, [H] | 107.0 |
| C-H | CC(=O)OC1[CH]C1 + hydrogen atom, [H] | 108.9 |